## Acidities, computed (isolated molecules, 298.15 K, from a machine-learned potential, ±0.5 kcal/mol)

### O=C(O)NCl

ion formed: atom | deprotonation enthalpy (kcal/mol)
O=C([O-])NCl: O | 331.9
O=C(O)[N-]Cl: N | 337.0

### O=C(O)Nc1ccc(C(F)(F)F)cc1

O=C([O-])Nc1ccc(C(F)(F)F)cc1: O | 329.4
O=C(O)[N-]c1ccc(C(F)(F)F)cc1: N | 336.3